# Acidities (calculated, isolated molecules, 298.15 K, machine-learned potential, ±0.5 kcal/mol)

## N#CCC1NC1O

ion formed,atom,deprotonation enthalpy (kcal/mol)
N#CCC1NC1[O-],O,350.8
N#C[CH-]C1NC1O,C,360.3
N#CCC1[N-]C1O,N,363.2

## Nc1ncccc1[N+](=O)[O-]

ion formed,atom,deprotonation enthalpy (kcal/mol)
[NH-]c1ncccc1[N+](=O)[O-],N,348.1

## O=C1OCCC1Oc1ccccc1

ion formed,atom,deprotonation enthalpy (kcal/mol)
O=C1OCC[C-]1Oc1ccccc1,C,360.9

## CP(C)C(O)(O)CCO

ion formed,atom,deprotonation enthalpy (kcal/mol)
CP(C)C([O-])(O)CCO,O,348.2

## C=COCCC(=O)O

ion formed,atom,deprotonation enthalpy (kcal/mol)
C=COCCC(=O)[O-],O,340.7
C=COC[CH-]C(=O)O,C,360.0

## COC1CC(Br)OC1=O

ion formed,atom,deprotonation enthalpy (kcal/mol)
CO[C-]1CC(Br)OC1=O,C,357.0

## O=Cc1cc(CO)ccn1

ion formed,atom,deprotonation enthalpy (kcal/mol)
O=Cc1cc(C[O-])ccn1,O,357.6

## CC(=O)Nc1cc(OC(=O)C2CCCOC2)cnn1

ion formed,atom,deprotonation enthalpy (kcal/mol)
CC(=O)[N-]c1cc(OC(=O)C2CCCOC2)cnn1,N,342.0
CC(=O)Nc1cc(OC(=O)[C-]2CCCOC2)cnn1,C,346.8
[CH2-]C(=O)Nc1cc(OC(=O)C2CCCOC2)cnn1,C,357.4

## CN(C)c1c(C(=O)n2ccnn2)ccc2c1CCCC2C#N

ion formed,atom,deprotonation enthalpy (kcal/mol)
CN(C)c1c(C(=O)n2ccnn2)ccc2c1CCC[C-]2C#N,C,335.6